# Conformers, calculated (isolated molecules, atoms numbered as in the SMILES, hydrogens last, ±0.1 kcal/mol)

## CO[C@@H]1CCC[C@@]2(C(=O)CC3CCCCC3)CCO[C@H]2OC1

conformer: shape, ΔE (kcal/mol)
1: C1-O2-C3-C4 -177°; C6-C7-C8-O9 67°; C7-C8-C10-C11 161°; C8-C10-C11-C12 169°; C10 on C11 equatorial, 0.00
2: C1-O2-C3-C4 -165°; C6-C7-C8-O9 109°; C7-C8-C10-C11 151°; C8-C10-C11-C12 -67°; C10 on C11 axial, 0.38
3: C1-O2-C3-C4 -162°; C6-C7-C8-O9 136°; C7-C8-C10-C11 -168°; C8-C10-C11-C12 -76°; C10 on C11 equatorial, 0.76
4: C1-O2-C3-C4 180°; C6-C7-C8-O9 -148°; C7-C8-C10-C11 178°; C8-C10-C11-C12 73°; C10 on C11 equatorial, 0.91
5: C1-O2-C3-C4 -179°; C6-C7-C8-O9 -154°; C7-C8-C10-C11 179°; C8-C10-C11-C12 72°; C10 on C11 equatorial, 1.17

## CO[C@@H]1CCC[C@]2(C(=O)CC3CCCCC3)CCO[C@H]2OC1

1: C1-O2-C3-C4 -151°; C6-C7-C8-O9 -10°; C7-C8-C10-C11 -153°; C8-C10-C11-C12 66°; C10 on C11 equatorial, 0.00
2: C1-O2-C3-C4 -152°; C6-C7-C8-O9 -10°; C7-C8-C10-C11 -172°; C8-C10-C11-C12 71°; C10 on C11 equatorial, 0.25
3: C1-O2-C3-C4 -153°; C6-C7-C8-O9 -11°; C7-C8-C10-C11 102°; C8-C10-C11-C12 66°; C10 on C11 equatorial, 1.62
4: C1-O2-C3-C4 55°; C6-C7-C8-O9 -10°; C7-C8-C10-C11 -165°; C8-C10-C11-C12 71°; C10 on C11 equatorial, 2.09
5: C1-O2-C3-C4 -158°; C6-C7-C8-O9 158°; C7-C8-C10-C11 179°; C8-C10-C11-C12 165°; C10 on C11 equatorial, 4.07

## C#Cc1ccc(S(C)(=O)=O)s1

1: C5-C6-S7-C8 94°, 0.00
2: C5-C6-S7-C8 0°, 4.10

## C=C(C)/C=C(/C1CC1)N(C)C

1: C1-C2-C4-C5 -159°; C4-C5-C6-C7 92°; C4-C5-N9-C10 -161°, 0.00
2: C1-C2-C4-C5 15°; C4-C5-C6-C7 90°; C4-C5-N9-C10 56°, 0.44
3: C1-C2-C4-C5 46°; C4-C5-C6-C7 -55°; C4-C5-N9-C10 -139°, 1.03
4: C1-C2-C4-C5 29°; C4-C5-C6-C7 -112°; C4-C5-N9-C10 41°, 1.63